## Conformers, computed (gas phase, atoms numbered as in the SMILES, hydrogens last, ±0.4 kJ/mol)

### COC(=O)[C@H]1CCC[C@@H](S(N)(=O)=O)[C@@H](CC(N)=O)C1

| conformer | shape | ΔE (kJ/mol) |
| --- | --- | --- |
| 1 | C1-O2-C3-O4 -2°; O2-C3-C5-C6 158°; C8-C9-S10-N11 -64°; C9-S10-N11-H31 127°; C9-C14-C15-C16 67°; hydrogen bond N17-H···O13 2.01 Å | 0.00 |
| 2 | C1-O2-C3-O4 1°; O2-C3-C5-C6 -67°; C8-C9-S10-N11 -178°; C9-S10-N11-H31 -90°; C9-C14-C15-C16 -94°; hydrogen bond N11-H···O18 2.02 Å | 1.20 |
| 3 | C1-O2-C3-O4 1°; O2-C3-C5-C6 -66°; C8-C9-S10-N11 68°; C9-S10-N11-H31 87°; C9-C14-C15-C16 81°; hydrogen bond N11-H···O18 1.93 Å | 2.43 |
| 4 | C1-O2-C3-O4 0°; O2-C3-C5-C6 -70°; C8-C9-S10-N11 67°; C9-S10-N11-H31 120°; C9-C14-C15-C16 -61°; hydrogen bond N17-H···O13 2.18 Å | 7.74 |
| 5 | C1-O2-C3-O4 -3°; O2-C3-C5-C6 151°; C8-C9-S10-N11 -67°; C9-S10-N11-H31 125°; C9-C14-C15-C16 -177° | 8.10 |

### CCc1cc(-c2ccc(F)cc2)n[nH]1

| conformer | shape | ΔE (kJ/mol) |
| --- | --- | --- |
| 1 | C1-C2-C3-C4 -90°; C4-C5-C6-C7 -179° | 0.00 |
| 2 | C1-C2-C3-C4 -115°; C4-C5-C6-C7 -172° | 0.08 |

### OCCc1cccc([SiH3])c1

| conformer | shape | ΔE (kJ/mol) |
| --- | --- | --- |
| 1 | H11-O1-C2-C3 -59°; O1-C2-C3-C4 62°; C2-C3-C4-C5 -95° | 0.00 |
| 2 | H11-O1-C2-C3 -59°; O1-C2-C3-C4 62°; C2-C3-C4-C5 82° | 0.00 |
| 3 | H11-O1-C2-C3 -180°; O1-C2-C3-C4 -180°; C2-C3-C4-C5 -89° | 4.54 |
| 4 | H11-O1-C2-C3 64°; O1-C2-C3-C4 178°; C2-C3-C4-C5 -87° | 5.05 |
| 5 | H11-O1-C2-C3 65°; O1-C2-C3-C4 178°; C2-C3-C4-C5 -87° | 5.08 |